A distorted molecule, calculated positions (Å) and forces (meV/Å, ±9). Atoms in the order of the SMILES, hydrogens last

# CP(C)CC(=S)OC(F)(F)F

Energy above the relaxed shape: 3309 meV

atom	x (Å)	y (Å)	z (Å)	Fx (meV/Å)	Fy (meV/Å)	Fz (meV/Å)
C1	0.946	-1.943	-1.451	-485	1160	119
P2	0.283	-1.864	0.253	-2959	-876	142
C3	1.282	-0.676	1.077	728	-4137	6147
C4	-1.540	-0.727	0.105	5180	-368	-6280
C5	-1.036	0.585	-0.315	-1193	-277	-3134
S6	-0.847	1.087	-2.046	-306	-1316	3852
O7	-0.868	1.328	0.809	-1477	932	181
C8	-0.697	2.690	0.626	-277	-552	228
F9	0.269	2.812	-0.122	6571	603	-3134
F10	-0.372	3.203	1.780	-1098	365	1318
F11	-1.574	3.402	-0.043	-3040	-87	1425
H12	0.331	-2.568	-2.181	952	979	1132
H13	1.903	-2.399	-1.173	101	-78	-736
H14	1.094	-0.860	-1.740	-53	-1302	-450
H15	2.318	-1.087	1.403	-1650	-462	-376
H16	0.834	-0.433	2.132	592	20	-2273
H17	1.672	0.041	0.571	1314	5545	-3305
H18	-1.976	-0.784	0.970	-2456	-369	4721
H19	-1.908	-1.292	-0.752	-445	218	426